**Calculated conformers (isolated molecules, atoms numbered as in the SMILES, hydrogens last, ±0.4 kJ/mol)**

**C=CC[C@H]1CC[C@H]1[S@@](C)=O**

conformer	shape	energy above the lowest (kJ/mol)
1	C1-C2-C3-C4 118°; C2-C3-C4-C5 180°; C6-C7-S8-C9 -75°	0.00
2	C1-C2-C3-C4 -112°; C2-C3-C4-C5 -175°; C6-C7-S8-C9 -75°	0.74
3	C1-C2-C3-C4 118°; C2-C3-C4-C5 68°; C6-C7-S8-C9 -75°	0.96
4	C1-C2-C3-C4 -116°; C2-C3-C4-C5 74°; C6-C7-S8-C9 -74°	0.97
5	C1-C2-C3-C4 1°; C2-C3-C4-C5 73°; C6-C7-S8-C9 -75°	2.22

**C=CC[C@H]1CC[C@@H]1[S@](C)=O**

conformer	shape	energy above the lowest (kJ/mol)
1	C1-C2-C3-C4 -117°; C2-C3-C4-C5 68°; C6-C7-S8-C9 66°	0.00
2	C1-C2-C3-C4 -112°; C2-C3-C4-C5 -54°; C6-C7-S8-C9 66°	1.39
3	C1-C2-C3-C4 -120°; C2-C3-C4-C5 -172°; C6-C7-S8-C9 66°	1.91
4	C1-C2-C3-C4 3°; C2-C3-C4-C5 72°; C6-C7-S8-C9 68°	2.02
5	C1-C2-C3-C4 115°; C2-C3-C4-C5 -170°; C6-C7-S8-C9 74°	4.08

**COc1ccc(NN)cc1NC(C)=O**

conformer	shape	energy above the lowest (kJ/mol)
1	C1-O2-C3-C4 1°; C5-C6-N7-N8 156°; C6-N7-N8-H21 84°; C9-C10-N11-C12 2°; C10-N11-C12-C13 -179°	0.00
2	C1-O2-C3-C4 0°; C5-C6-N7-N8 -26°; C6-N7-N8-H21 -33°; C9-C10-N11-C12 -3°; C10-N11-C12-C13 -176°	0.66
3	C1-O2-C3-C4 0°; C5-C6-N7-N8 -25°; C6-N7-N8-H21 151°; C9-C10-N11-C12 0°; C10-N11-C12-C13 177°	4.74
4	C1-O2-C3-C4 1°; C5-C6-N7-N8 157°; C6-N7-N8-H21 -90°; C9-C10-N11-C12 1°; C10-N11-C12-C13 -177°	10.19